Conformers (computed, gas phase, atoms numbered as in the SMILES, hydrogens last, ±0.1 kcal/mol)

C#CCO[C@]1(CF)C[C@H]2CCC[C@@H](C(C)(C)C)[C@@H]21:

| conformer | shape | relative energy (kcal/mol) |
| --- | --- | --- |
| 1 | C2-C3-O4-C5 98°; C3-O4-C5-C6 84°; O4-C5-C6-F7 -71°; C12-C13-C14-C15 -165°; C8 on C9 equatorial; C14 on C13 equatorial; C5 on C18 equatorial | 0.00 |
| 2 | C2-C3-O4-C5 -93°; C3-O4-C5-C6 63°; O4-C5-C6-F7 176°; C12-C13-C14-C15 -47°; C8 on C9 equatorial; C14 on C13 equatorial; C5 on C18 equatorial | 0.14 |
| 3 | C2-C3-O4-C5 166°; C3-O4-C5-C6 61°; O4-C5-C6-F7 -79°; C12-C13-C14-C15 73°; C8 on C9 equatorial; C14 on C13 equatorial; C5 on C18 equatorial | 0.23 |
| 4 | C2-C3-O4-C5 -159°; C3-O4-C5-C6 83°; O4-C5-C6-F7 179°; C12-C13-C14-C15 75°; C8 on C9 equatorial; C14 on C13 equatorial; C5 on C18 equatorial | 1.08 |

C#CCC(=C=O)NC(C)=O:

| conformer | shape | relative energy (kcal/mol) |
| --- | --- | --- |
| 1 | C2-C3-C4-C5 -133°; C3-C4-N7-C8 178°; C4-N7-C8-C9 176° | 0.00 |
| 2 | C2-C3-C4-C5 -123°; C3-C4-N7-C8 67°; C4-N7-C8-C9 -169° | 1.46 |
| 3 | C2-C3-C4-C5 7°; C3-C4-N7-C8 -68°; C4-N7-C8-C9 173° | 1.95 |
| 4 | C2-C3-C4-C5 119°; C3-C4-N7-C8 100°; C4-N7-C8-C9 7° | 2.44 |
| 5 | C2-C3-C4-C5 -117°; C3-C4-N7-C8 92°; C4-N7-C8-C9 10° | 2.54 |

OCCCOB(O)[C@H]1CO[C@@H](CN2CCCNCC2)[C@@H]1Br:

| conformer | shape | relative energy (kcal/mol) |
| --- | --- | --- |
| 1 | H22-O1-C2-C3 176°; O1-C2-C3-C4 -63°; C2-C3-C4-O5 -63°; C3-C4-O5-B6 -121°; C4-O5-B6-O7 -177° | 0.00 |
| 2 | H22-O1-C2-C3 73°; O1-C2-C3-C4 -50°; C2-C3-C4-O5 -45°; C3-C4-O5-B6 -122°; C4-O5-B6-O7 -2° | 1.14 |
| 3 | H22-O1-C2-C3 69°; O1-C2-C3-C4 178°; C2-C3-C4-O5 65°; C3-C4-O5-B6 -180°; C4-O5-B6-O7 1° | 2.66 |
| 4 | H22-O1-C2-C3 170°; O1-C2-C3-C4 175°; C2-C3-C4-O5 59°; C3-C4-O5-B6 168°; C4-O5-B6-O7 1° | 5.24 |

C#C/C=C/C=C:

| conformer | shape | relative energy (kcal/mol) |
| --- | --- | --- |
| 1 | C3-C4-C5-C6 180° | 0.00 |
| 2 | C3-C4-C5-C6 -31° | 3.12 |

C#C/C=C\C=C:

| conformer | shape | relative energy (kcal/mol) |
| --- | --- | --- |
| 1 | C3-C4-C5-C6 180° | 0.00 |
| 2 | C3-C4-C5-C6 -12° | 3.59 |

CC#C/C=C/OP(=O)(O)O:

| conformer | shape | relative energy (kcal/mol) |
| --- | --- | --- |
| 1 | C4-C5-O6-P7 159°; C5-O6-P7-O8 40°; O6-P7-O9-H16 153°; O6-P7-O10-H17 -94° | 0.00 |
| 2 | C4-C5-O6-P7 32°; C5-O6-P7-O8 -58°; O6-P7-O9-H16 107°; O6-P7-O10-H17 -146° | 0.72 |
| 3 | C4-C5-O6-P7 163°; C5-O6-P7-O8 33°; O6-P7-O9-H16 -51°; O6-P7-O10-H17 -87° | 1.02 |
| 4 | C4-C5-O6-P7 -156°; C5-O6-P7-O8 -44°; O6-P7-O9-H16 -54°; O6-P7-O10-H17 -147° | 1.03 |
| 5 | C4-C5-O6-P7 -175°; C5-O6-P7-O8 178°; O6-P7-O9-H16 98°; O6-P7-O10-H17 -162° | 1.13 |